Reaction thermochemistry, calculated (gas phase, 298.15 K, from a machine-learned potential, ±3 kJ/mol):

{"reaction": "COP(=O)(CC(O)CC#N)OC + O ⇌ CO + COP(=O)(O)CC(O)CC#N", "type": "hydrolysis of the phosphate", "reaction_enthalpy_kj_per_mol": 17.0, "delta_g_kj_per_mol": 12.7}
{"reaction": "COP(=O)(CC(O)CC#N)OC ⇌ COP(=O)(C=CCC#N)OC + O", "type": "loss of water", "reaction_enthalpy_kj_per_mol": 66.2, "delta_g_kj_per_mol": 15.9}
{"reaction": "COP(=O)(CC(O)CC#N)OC + C ⇌ CC(O)CC#N + COP(C)(=O)OC", "type": "exchange of groups with methane", "reaction_enthalpy_kj_per_mol": 17.8, "delta_g_kj_per_mol": 4.5}
{"reaction": "COP(=O)(CC(O)CC#N)OC ⇌ COP(=O)(CC=CC#N)OC + O", "type": "loss of water", "reaction_enthalpy_kj_per_mol": 57.5, "delta_g_kj_per_mol": 7.1}
{"reaction": "COP(=O)(CC(O)CC#N)OC + O ⇌ COP(=O)(CC(O)CC(N)=O)OC", "type": "addition of water to the C≡N bond", "reaction_enthalpy_kj_per_mol": -73.7, "delta_g_kj_per_mol": -26.9}
{"reaction": "COP(=O)(CC(O)CC#N)OC + C ⇌ C#N + CCC(O)CP(=O)(OC)OC", "type": "exchange of groups with methane", "reaction_enthalpy_kj_per_mol": 45.8, "delta_g_kj_per_mol": 43.0}
{"reaction": "COP(=O)(CC(O)CC#N)OC + ClCl ⇌ COP(=O)(CC(O)C(Cl)C#N)OC + Cl", "type": "chlorination of a saturated carbon", "reaction_enthalpy_kj_per_mol": -85.3, "delta_g_kj_per_mol": -81.1}
{"reaction": "COP(=O)(CC(O)CC#N)OC + ClCl ⇌ COP(=O)(OC)C(Cl)C(O)CC#N + Cl", "type": "chlorination of a saturated carbon", "reaction_enthalpy_kj_per_mol": -95.2, "delta_g_kj_per_mol": -91.9}
{"reaction": "C=C(Br)C=CNC(C)=O + Cl ⇌ C=C(Cl)C=CNC(C)=O + Br", "type": "exchange of bromine for chlorine", "reaction_enthalpy_kj_per_mol": 4.2, "delta_g_kj_per_mol": 3.9}
{"reaction": "C=C(Br)C=CNC(C)=O + [H][H] ⇌ C=C(Br)CCNC(C)=O", "type": "hydrogenation of the C=C bond", "reaction_enthalpy_kj_per_mol": -103.5, "delta_g_kj_per_mol": -66.5}
{"reaction": "C=C(Br)C=CNC(C)=O + C=CC=C ⇌ CC(=O)NC=CC1(Br)CC=CCC1", "type": "Diels-Alder reaction with 1,3-butadiene", "reaction_enthalpy_kj_per_mol": -163.2, "delta_g_kj_per_mol": -98.4}
{"reaction": "C=C(Br)C=CNC(C)=O + ClCl ⇌ C=C(Br)C=CNC(=O)CCl + Cl", "type": "chlorination of a saturated carbon", "reaction_enthalpy_kj_per_mol": -111.3, "delta_g_kj_per_mol": -106.3}
{"reaction": "C=C(Br)C=CNC(C)=O + O ⇌ C=C(Br)C(O)CNC(C)=O", "type": "addition of water to the C=C bond", "reaction_enthalpy_kj_per_mol": -35.3, "delta_g_kj_per_mol": 16.3}
{"reaction": "C=C(Br)C=CNC(C)=O + O ⇌ C=C(Br)C=CN + CC(=O)O", "type": "hydrolysis of the C(=O)-N bond", "reaction_enthalpy_kj_per_mol": 10.6, "delta_g_kj_per_mol": 5.7}
{"reaction": "C=C(Br)C=CNC(C)=O + C ⇌ C=C(C)Br + C=CNC(C)=O", "type": "exchange of groups with methane", "reaction_enthalpy_kj_per_mol": 27.5, "delta_g_kj_per_mol": 18.2}
{"reaction": "C=C(Br)C=CNC(C)=O + BrBr ⇌ CC(=O)NC=CC(Br)(Br)CBr", "type": "addition of bromine to the C=C bond", "reaction_enthalpy_kj_per_mol": -83.5, "delta_g_kj_per_mol": -35.0}